**Calculated geometry (gas phase, Å, at the energy minimum)**

51
C18H29FO2S
H 3.023 2.663 -1.264
C 0.875 0.475 1.408
C -3.007 -1.231 -1.942
C 2.204 0.917 0.811
C -0.959 -2.814 -0.098
H 0.389 3.273 1.325
H -3.288 -0.280 -0.050
C -3.837 -2.341 0.180
H -3.921 -2.184 1.256
H -3.943 -4.482 0.389
H -0.832 2.547 -0.778
C 1.230 -3.663 -0.247
H 2.171 -3.665 0.295
C 0.913 3.047 0.393
H 2.370 5.250 1.312
H -3.287 -3.958 -1.146
H -4.045 -1.102 -2.247
S 1.022 4.606 -0.541
C 3.380 2.875 -0.254
H 0.869 -4.692 -0.331
H 4.168 4.708 -1.068
C 3.740 4.358 -0.128
C -2.939 -1.250 -0.417
C 0.077 2.064 -0.414
H -1.884 -3.758 1.568
H 3.037 0.531 1.401
H 4.504 4.491 0.642
H -1.464 -4.866 0.265
H 2.305 0.492 -0.191
H -4.838 -2.239 -0.241
H 4.272 2.265 -0.101
H 0.870 -0.596 1.606
H 0.639 1.747 -1.294
H -0.873 -2.931 -1.183
F -1.616 -1.232 1.527
H -2.643 -2.158 -2.383
C 2.302 2.446 0.735
C 2.531 5.223 0.234
H 1.389 -3.256 -1.249
H 2.658 6.251 -0.100
C -1.518 -1.421 0.143
H -2.423 -0.419 -2.367
H 0.715 0.977 2.365
H 2.581 2.812 1.729
C -1.875 -3.879 0.483
O -0.066 -0.538 -1.507
H -1.172 1.054 1.039
C -0.283 0.848 0.442
O 0.332 -2.856 0.484
C -0.563 -0.365 -0.415
C -3.290 -3.743 -0.074

Structure: CO[C@H]1CCC[C@H](C)[C@]1(F)C(=O)[C@H]1CC[C@H]2CCCS[C@H]2C1

51
C18H29FO2S
C -1.281 1.350 0.940
H 0.235 0.146 -0.897
H -3.138 1.812 0.024
H 1.749 1.604 0.433
C 0.882 -1.709 0.002
H -1.111 4.116 1.161
H -3.729 0.863 -1.969
H 3.931 -3.628 -2.087
H -2.793 3.676 1.419
H 5.234 -1.452 -1.680
S 1.292 -1.912 -2.716
O -2.399 0.007 -0.636
C 3.236 -1.265 -0.868
H 2.577 0.607 -1.664
H -4.487 0.046 1.104
H -1.822 4.243 2.772
F -0.697 2.116 -0.075
H 3.707 -1.625 0.055
H 3.890 0.747 -0.504
C -3.510 0.296 1.518
C -3.473 -0.111 -1.543
H 2.291 0.196 1.348
C -3.654 1.250 2.699
C 2.657 -2.747 -3.598
H -1.820 0.702 3.658
C -2.651 0.912 0.424
H -4.184 2.152 2.383
C 4.207 -1.490 -2.044
C -2.282 1.604 3.262
H -0.042 -2.248 -0.210
H 2.340 -3.750 -3.878
H 1.227 -2.036 0.985
C 0.618 -0.211 0.059
H 2.170 -3.139 -0.894
H -0.350 2.274 2.616
H -2.381 2.314 4.085
C -1.362 2.223 2.203
H -4.362 -0.537 -1.071
H -4.263 0.787 3.476
H -3.143 -0.774 -2.338
H -3.038 -0.632 1.842
C 1.945 -2.080 -1.027
H 4.095 -0.665 -2.754
C 2.952 0.227 -0.710
C -0.401 0.106 1.127
H 2.812 -2.173 -4.511
C 3.955 -2.794 -2.790
H 4.776 -2.997 -3.480
C 1.925 0.530 0.372
O -0.533 -0.579 2.120
C -1.798 3.648 1.860

Structure: CO[C@H]1CCC[C@H](C)[C@@]1(F)C(=O)[C@H]1CC[C@@H]2CCCS[C@@H]2C1